Computed positions (Å), relaxed molecules. Atoms in no particular order

atom x y z
H1 0.440 -0.248 -2.376
O2 -1.553 -1.133 0.112
H3 -1.506 0.611 -0.903
C4 0.827 -0.704 -1.466
Si5 -1.513 1.228 1.500
H6 0.374 -1.687 -1.353
H7 -2.944 1.567 1.400
N8 3.430 -0.920 -1.570
H9 -1.137 -1.525 0.886
C10 -1.028 0.191 -0.015
H11 -0.716 2.472 1.538
H12 0.827 1.183 -0.423
C13 2.276 -0.845 -1.573
C14 0.472 0.161 -0.251
H15 -1.281 0.431 2.717
O16 1.038 -0.366 0.936
H17 1.993 -0.415 0.841

Bonds of each atom but hydrogen, with their lengths:
O2: H9 0.962, C10 1.430
C4: H1 1.089, H6 1.088, C13 1.460, C14 1.533
Si5: H7 1.474, C10 1.899, H11 1.478, H15 1.473
N8: C13 1.156
C10: O2 1.430, H3 1.092, Si5 1.899, C14 1.519
C13: C4 1.460, N8 1.156
C14: C4 1.533, C10 1.519, H12 1.095, O16 1.417
O16: C14 1.417, H17 0.961

Triple bond: N8#C13

C14 [C@H]: H12, O16, C10 anticlockwise seen from C4
C10 [C@@H]: H3, O2, Si5 clockwise seen from C14

SMILES: N#CC[C@H](O)[C@@H](O)[SiH3]

Atoms in the order of the SMILES: N8, C13, C4, C14, O16, C10, O2, Si5


atom x y z
C1 -1.303 -1.363 0.181
C2 -0.023 -1.667 -0.470
H3 -2.579 -2.274 1.758
C4 -2.047 -2.498 0.847
H5 3.098 2.685 0.973
H6 0.957 3.329 -1.179
C7 2.211 2.471 0.390
C8 1.057 -0.872 -0.560
H9 0.283 0.882 0.520
H10 -1.582 -3.472 0.815
C11 1.537 3.569 -0.296
H12 0.037 -2.650 -0.925
C13 -2.564 -1.929 -0.434
H14 -1.402 -0.397 0.649
O15 1.012 3.030 0.928
H16 -3.448 -1.312 -0.400
N17 2.207 1.161 -0.151
C18 1.140 0.469 -0.011
H19 1.941 -1.224 -1.073
H20 1.921 4.577 -0.226
H21 -2.450 -2.517 -1.333

Bonds of each atom but hydrogen, with their lengths:
C1: C2 1.468, C4 1.512, C13 1.513, H14 1.078
C2: C1 1.468, C8 1.344, H12 1.085
C4: C1 1.512, H3 1.078, H10 1.080, C13 1.494
C7: H5 1.083, C11 1.460, O15 1.428, N17 1.417
C8: C2 1.344, C18 1.451, H19 1.081
C11: H6 1.083, C7 1.460, O15 1.437, H20 1.081
C13: C1 1.513, C4 1.494, H16 1.079, H21 1.080
O15: C7 1.428, C11 1.437
N17: C7 1.417, C18 1.279
C18: C8 1.451, H9 1.089, N17 1.279

Double bonds: C2=C8, N17=C18

C8=C2 Z: C18 and C1 on the same side
C18=N17 E: C8 and C7 on opposite sides

SMILES: C(=C/C1CC1)/C=N/[C@H]1CO1

Atoms in the order of the SMILES: C8, C2, C1, C13, C4, C18, N17, C7, C11, O15


atom x y z
H1 2.011 -0.981 4.089
H2 1.103 -1.098 -2.139
H3 -2.947 0.483 0.312
C4 -0.376 0.161 2.262
H5 1.360 0.506 -2.212
H6 -2.400 0.288 -2.002
C7 -1.347 0.133 -1.779
H8 -0.551 0.806 -3.620
H9 2.786 -0.414 2.610
H10 -0.826 -0.907 -3.546
H11 0.079 -0.019 -0.224
H12 2.347 0.733 3.876
C13 -0.449 -0.062 -2.965
C14 2.034 -0.173 3.360
N15 0.963 -0.277 -2.713
N16 -1.643 0.345 1.844
C17 0.717 0.011 2.758
C18 -1.906 0.330 0.582
C19 -0.957 0.132 -0.497

Bonds of each atom but hydrogen, with their lengths:
C4: N16 1.347, C17 1.210
C7: H6 1.087, C13 1.500, C19 1.340
C13: C7 1.500, H8 1.092, H10 1.093, N15 1.450
C14: H1 1.089, H9 1.089, H12 1.089, C17 1.460
N15: H2 1.011, H5 1.011, C13 1.450
N16: C4 1.347, C18 1.289
C17: C4 1.210, C14 1.460
C18: H3 1.086, N16 1.289, C19 1.451
C19: C7 1.340, H11 1.082, C18 1.451

Double bonds: C7=C19, N16=C18
Triple bond: C4#C17

N16=C18 Z: C4 and C19 on the same side
C19=C7 E: C18 and C13 on opposite sides

SMILES: CC#C/N=C\C=C\CN

Atoms in the order of the SMILES: C14, C17, C4, N16, C18, C19, C7, C13, N15


atom x y z
H1 0.856 -0.523 1.943
O2 -0.768 -0.289 -0.924
H3 -2.503 -1.402 -1.152
O4 2.337 1.069 -0.392
C5 -0.355 -0.937 0.268
H6 -1.888 -0.553 -2.589
H7 0.115 -1.896 0.034
C8 0.639 -0.041 0.988
C9 -1.605 -1.118 -1.708
H10 -1.226 -1.119 0.908
H11 -0.907 1.234 1.764
H12 1.596 1.704 -0.363
O13 2.656 -1.040 0.209
C14 0.064 1.342 1.275
C15 1.971 -0.053 0.232
H16 -0.571 1.613 -0.527
H17 0.720 1.894 1.945
H18 -1.072 -2.021 -2.010
O19 -0.059 2.140 0.100

Bonds of each atom but hydrogen, with their lengths:
O2: C5 1.418, C9 1.415
O4: H12 0.976, C15 1.335
C5: O2 1.418, H7 1.093, C8 1.520, H10 1.096
C8: H1 1.092, C5 1.520, C14 1.525, C15 1.532
C9: O2 1.415, H3 1.094, H6 1.084, H18 1.091
O13: C15 1.202
C14: C8 1.525, H11 1.093, H17 1.088, O19 1.426
C15: O4 1.335, C8 1.532, O13 1.202
O19: C14 1.426, H16 0.966

Double bond: O13=C15

C8 [C@H]: H1, C14, C15 anticlockwise seen from C5

SMILES: COC[C@H](CO)C(=O)O

Atoms in the order of the SMILES: C9, O2, C5, C8, C14, O19, C15, O13, O4


atom x y z
C1 0.520 1.639 1.178
C2 1.897 1.603 1.382
H3 0.755 -2.192 -1.275
C4 -0.005 -1.506 -0.896
H5 -0.585 -1.104 -3.051
H6 -0.752 3.573 0.058
C7 -1.826 -2.389 -1.640
H8 -1.521 -0.231 -1.821
H9 -0.920 2.376 2.583
C10 2.036 -0.438 0.112
H11 0.342 3.529 2.158
H12 -1.725 -1.706 0.435
C13 2.653 0.562 0.853
H14 -1.157 0.675 0.274
O15 -1.243 3.293 0.833
H16 2.376 2.388 1.952
C17 -0.086 0.629 0.433
C18 -0.989 -1.155 -2.042
H19 -2.909 -2.305 -1.685
C20 -0.314 2.750 1.759
H21 -0.888 -3.260 0.241
H22 3.722 0.535 1.011
H23 -1.513 -3.274 -2.191
H24 2.627 -1.245 -0.301
C25 0.657 -0.418 -0.110
C26 -1.153 -2.328 -0.253

Bonds of each atom but hydrogen, with their lengths:
C1: C2 1.392, C17 1.394, C20 1.506
C2: C1 1.392, C13 1.391, H16 1.082
C4: H3 1.092, C18 1.551, C25 1.497, C26 1.551
C7: C18 1.544, H19 1.087, H23 1.088, C26 1.543
C10: C13 1.389, H24 1.082, C25 1.397
C13: C2 1.391, C10 1.389, H22 1.081
O15: H6 0.959, C20 1.420
C17: C1 1.394, H14 1.084, C25 1.394
C18: C4 1.551, H5 1.088, C7 1.544, H8 1.089
C20: C1 1.506, H9 1.089, H11 1.094, O15 1.420
C25: C4 1.497, C10 1.397, C17 1.394
C26: C4 1.551, C7 1.543, H12 1.090, H21 1.088

Aromatic bonds: C1:C2, C1:C17, C2:C13, C10:C13, C10:C25, C17:C25

SMILES: OCc1cccc(C2CCC2)c1

Atoms in the order of the SMILES: O15, C20, C1, C2, C13, C10, C25, C4, C26, C7, C18, C17


atom x y z
C1 1.657 1.352 0.278
O2 0.545 1.490 -0.426
H3 -1.958 1.902 -0.316
C4 -1.720 0.849 -0.363
C5 -2.710 -0.124 -0.383
Br6 3.618 -0.917 0.217
C7 -1.029 -1.841 -0.483
C8 -2.368 -1.471 -0.438
H9 -0.756 -2.886 -0.536
H10 3.435 2.734 0.781
H11 2.301 0.142 2.076
C12 -0.023 -0.878 -0.472
C13 2.520 0.498 1.079
H14 -3.139 -2.227 -0.450
H15 1.017 -1.164 -0.525
C16 -0.391 0.456 -0.401
H17 -3.748 0.173 -0.351
C18 2.746 1.916 0.713

Bonds of each atom but hydrogen, with their lengths:
C1: O2 1.323, C13 1.455, C18 1.301
O2: C1 1.323, C16 1.395
C4: H3 1.081, C5 1.388, C16 1.386
C5: C4 1.388, C8 1.391, H17 1.080
Br6: C13 1.988
C7: C8 1.390, H9 1.081, C12 1.393
C8: C5 1.391, C7 1.390, H14 1.080
C12: C7 1.393, H15 1.080, C16 1.386
C13: C1 1.455, Br6 1.988, H11 1.081, C18 1.482
C16: O2 1.395, C4 1.386, C12 1.386
C18: C1 1.301, H10 1.072, C13 1.482

Double bond: C1=C18
Aromatic bonds: C4:C5, C4:C16, C5:C8, C7:C8, C7:C12, C12:C16

SMILES: Br[C@H]1C=C1Oc1ccccc1

Atoms in the order of the SMILES: Br6, C13, C18, C1, O2, C16, C12, C7, C8, C5, C4


atom x y z
H1 -1.730 -1.999 0.715
H2 3.577 -1.087 1.522
H3 -1.862 -1.112 -0.644
C4 -0.663 -0.254 0.770
H5 3.252 -0.496 -0.133
O6 -1.976 2.549 -1.553
H7 0.032 1.782 0.580
H8 -1.664 1.608 0.964
H9 -2.271 3.062 -0.802
C10 0.661 -0.762 0.222
N11 -1.806 -1.054 0.365
O12 -0.854 0.661 -2.219
H13 2.872 -2.174 0.290
O14 1.628 -0.743 1.138
H15 -0.588 -0.298 1.855
C16 2.919 -1.154 0.664
B17 -1.238 1.457 -1.195
O18 0.842 -1.129 -0.920
C19 -0.866 1.204 0.336
H20 -0.267 -0.060 -1.954

Bonds of each atom but hydrogen, with their lengths:
C4: C10 1.520, N11 1.453, H15 1.088, C19 1.535
O6: H9 0.956, B17 1.366
C10: C4 1.520, O14 1.332, O18 1.213
N11: H1 1.011, H3 1.012, C4 1.453
O12: B17 1.353, H20 0.967
O14: C10 1.332, C16 1.435
C16: H2 1.083, H5 1.086, H13 1.087, O14 1.435
B17: O6 1.366, O12 1.353, C19 1.596
O18: C10 1.213
C19: C4 1.535, H7 1.095, H8 1.093, B17 1.596

Double bond: C10=O18

C4 [C@H]: H15, N11, C19 anticlockwise seen from C10

SMILES: COC(=O)[C@H](N)CB(O)O

Atoms in the order of the SMILES: C16, O14, C10, O18, C4, N11, C19, B17, O12, O6


atom x y z
H1 -1.104 -2.942 -1.731
C2 0.945 2.051 -2.396
C3 0.091 1.363 -1.373
H4 0.561 1.119 2.600
C5 -0.758 -3.493 -0.858
H6 1.281 3.052 -2.166
O7 -1.918 0.846 1.098
H8 0.145 -4.034 -1.130
H9 0.760 -1.303 2.905
H10 0.735 1.869 -3.438
C11 1.513 0.924 -1.577
H12 1.249 0.369 1.161
C13 0.342 0.453 1.760
H14 -0.672 0.697 -1.757
C15 -0.306 -1.852 1.194
C16 -0.064 -0.917 2.305
C17 -0.743 1.114 0.937
H18 -1.147 2.771 -0.318
O19 -1.163 -0.821 3.188
H20 -1.523 -4.220 -0.592
C21 -0.503 -2.589 0.259
H22 -1.869 -0.409 2.674
H23 2.233 1.184 -0.814
H24 0.538 2.690 0.243
C25 -0.311 2.103 -0.117
H26 1.688 -0.023 -2.060

Bonds of each atom but hydrogen, with their lengths:
C2: C3 1.500, H6 1.081, H10 1.078, C11 1.504
C3: C2 1.500, C11 1.502, H14 1.083, C25 1.512
C5: H1 1.089, H8 1.087, H20 1.088, C21 1.459
O7: C17 1.216
C11: C2 1.504, C3 1.502, H23 1.081, H26 1.077
C13: H4 1.094, H12 1.090, C16 1.529, C17 1.514
C15: C16 1.472, C21 1.207
C16: H9 1.090, C13 1.529, C15 1.472, O19 1.413
C17: O7 1.216, C13 1.514, C25 1.509
O19: C16 1.413, H22 0.966
C21: C5 1.459, C15 1.207
C25: C3 1.512, C17 1.509, H18 1.089, H24 1.093

Double bond: O7=C17
Triple bond: C15#C21

C16 [C@H]: H9, O19, C13 anticlockwise seen from C15

SMILES: CC#C[C@H](O)CC(=O)CC1CC1

Atoms in the order of the SMILES: C5, C21, C15, C16, O19, C13, C17, O7, C25, C3, C11, C2